Calculated deprotonation enthalpies (isolated molecules, 298.15 K, from a machine-learned potential, ±0.7 kcal/mol)

COC(=O)c1nc(C(C)C2(C(C)C)CCCCC2F)cnc1N

ion formed,atom,deprotonation enthalpy (kcal/mol)
COC(=O)c1nc(C(C)C2(C(C)C)CCCCC2F)cnc1[NH-],N,355.6

COC(=O)c1nc(NC(C)=O)c(Cl)c(O)c1C(F)(F)F

ion formed,atom,deprotonation enthalpy (kcal/mol)
COC(=O)c1nc(NC(C)=O)c(Cl)c([O-])c1C(F)(F)F,O,314.3
COC(=O)c1nc([N-]C(C)=O)c(Cl)c(O)c1C(F)(F)F,N,332.5
[CH2-]C(=O)Nc1nc(C(=O)OC)c(C(F)(F)F)c(O)c1Cl,C,355.7

COC(=O)c1nc(NN(C)CO)cnc1OC

ion formed,atom,deprotonation enthalpy (kcal/mol)
COC(=O)c1nc([N-]N(C)CO)cnc1OC,N,345.3
COC(=O)c1nc(NN(C)C[O-])cnc1OC,O,354.8

COC(=O)c1nc([Si](C)(C)C)c(C(=O)Nc2cncnn2)[nH]1

ion formed,atom,deprotonation enthalpy (kcal/mol)
COC(=O)c1nc([Si](C)(C)C)c(C(=O)Nc2cncnn2)[n-]1,N,316.8
COC(=O)c1nc([Si](C)(C)C)c(C(=O)[N-]c2cncnn2)[nH]1,N,322.7

COC(=O)c1nc[nH]n1

ion formed,atom,deprotonation enthalpy (kcal/mol)
COC(=O)c1nc[n-]n1,N,333.5

COC(=O)c1ncc(CN(C(C)=O)c2nnon2)nc1C(F)(F)F

ion formed,atom,deprotonation enthalpy (kcal/mol)
[CH2-]C(=O)N(Cc1cnc(C(=O)OC)c(C(F)(F)F)n1)c1nnon1,C,347.2